Calculated tautomers (isolated molecules, 298.15 K, machine-learned potential, ±0.02 eV)

tautomer A	tautomer B	ΔH (A to B) (eV)	ΔG (A to B) (eV)
C=C(O)NCN=C(O)OCCl	CC(=O)NCNC(=O)OCCl	-1.921	-1.992
C=C(O)NCNC(=O)OCCl	CC(=O)NCNC(=O)OCCl	-1.196	-1.214
CC(O)=NCNC(=O)OCCl	CC(=O)NCNC(=O)OCCl	-0.760	-0.752
CC(O)=NCN=C(O)OCCl	CC(=O)NCNC(=O)OCCl	-1.376	-1.448
OCCc1cccc(CC=C(O)O)c1	O=C(O)CCc1cccc(CCO)c1	-1.096	-1.078
C=C(O)Oc1cc(C)cc(CC)c1	CCc1cc(C)cc(OC(C)=O)c1	-1.052	-1.074